Molecules in contact (calculated, gas phase, best geometry found, against the relaxed molecules far apart, machine-learned potential, ±0.004 eV)

| pair | binding energy (eV) |
| --- | --- |
| C=C[C@@H](N)C=O with acetylene (C#C) | 0.166 |
| O=C[C@@H]1CS1 with tetrahydrofuran (C1CCOC1) | 0.241 |
| O=CC(=O)Cl with methanethiol (CS) | 0.249 |
| NC/C=N/N with acetonitrile (CC#N) | 0.251 |
| CS[C@@H]1CC1=O with acetamide (CC(N)=O) | 0.259 |
| CC[C@@H]([SiH3])Cl with phenol (Oc1ccccc1) | 0.272 |
| F[C@@H](Cl)CS with phenol (Oc1ccccc1) | 0.298 |
| N[C@@](O)(S)CF with trimethylamine (CN(C)C) | 0.454 |

17
C=C[C@@H](N)C=O and C#C, binding energy 0.166 eV
C -1.1155 1.2727 -1.1802
C -0.2079 0.3117 -1.3325
C 0.0201 -0.8109 -0.3604
N -0.9288 -0.8072 0.7316
C 0.0764 -2.1221 -1.1298
O -0.5781 -3.0921 -0.8436
H -1.7489 1.3209 -0.3064
H -1.2237 2.0483 -1.9232
H 0.4295 0.3094 -2.2091
H 1.0301 -0.6797 0.0546
H -1.8666 -0.8789 0.3536
H -0.7979 -1.6487 1.2803
H 0.7805 -2.1415 -1.9815
C 1.0340 1.4262 2.0720
C 2.0311 2.0396 2.3554
H 0.1597 0.8674 1.8110
H 2.9059 2.5850 2.6081

22
O=C[C@@H]1CS1 and C1CCOC1, binding energy 0.241 eV
O 1.0561 -1.0396 -1.5575
C 0.2849 -0.5596 -2.3537
C -0.8950 0.2538 -1.9710
C -2.0233 0.2956 -2.9343
S -1.0097 1.7829 -2.9561
H 0.4208 -0.6867 -3.4433
H -1.0885 0.3541 -0.9096
H -3.0137 0.4115 -2.5205
H -1.9524 -0.3204 -3.8211
C 1.1713 -0.9327 1.9245
C 1.3744 0.5399 2.2752
C 0.4458 1.2041 1.2766
O -0.6994 0.3552 1.2125
C -0.3106 -0.9839 1.5554
H 1.4148 -1.6076 2.7419
H 1.7766 -1.1958 1.0589
H 1.0383 0.7471 3.2913
H 2.4072 0.8659 2.1727
H 0.1063 2.1948 1.5708
H 0.9218 1.2655 0.2920
H -0.9331 -1.3042 2.3915
H -0.4927 -1.6399 0.7038

12
O=CC(=O)Cl and CS, binding energy 0.249 eV
O -0.0482 1.8754 0.5387
C -0.1811 1.5551 -0.6090
C -1.4388 0.8797 -1.1585
O -1.6756 0.8191 -2.3192
Cl -2.5203 0.2661 0.0810
H 0.5484 1.7693 -1.4016
C 0.6498 -1.2388 1.2471
S 0.8203 -1.3546 -0.5500
H 1.4276 -1.8125 1.7402
H -0.3187 -1.6694 1.4850
H 0.6658 -0.2022 1.5738
H 2.0708 -0.8871 -0.6275